Calculated proton affinities of [SiH3]OCBr (isolated molecules, 298.15 K, from a machine-learned potential, ±1.6 kJ/mol)

ion formed,atom,proton affinity (kJ/mol)
[SiH3][OH+]CBr,O,756